Effects of one substituent, calculated (isolated molecules, 298.15 K, machine-learned potential, ±0.5 kcal/mol)

**Bond dissociation enthalpy**

substituent: molecule | product | bond dissociation enthalpy (kcal/mol)
methyl: CCC(=O)Nc1cccc(C(C)(C)C)c1 | CCC([NH])=O + CC(C)(C)c1c[c]ccc1 | 109.8
cyclopropyl: CC(C)(C)c1cccc(NC(=O)CC2CC2)c1 | CC(C)(C)c1c[c]ccc1 + [NH]C(=O)CC1CC1 | 111.2
amino: CC(C)(C)c1cccc(NC(=O)CN)c1 | CC(C)(C)c1c[c]ccc1 + [NH]C(=O)CN | 112.5
bromo: CC(C)(C)c1cccc(NC(=O)CBr)c1 | CC(C)(C)c1c[c]ccc1 + [NH]C(=O)CBr | 112.7
formyl: CC(C)(C)c1cccc(NC(=O)CC=O)c1 | CC(C)(C)c1c[c]ccc1 + [NH]C(=O)CC=O | 112.8
acetamido: CC(=O)NCC(=O)Nc1cccc(C(C)(C)C)c1 | CC(=O)NCC([NH])=O + CC(C)(C)c1c[c]ccc1 | 113.0
chloro: CC(C)(C)c1cccc(NC(=O)CCl)c1 | CC(C)(C)c1c[c]ccc1 + [NH]C(=O)CCl | 113.4
dimethylamino: CN(C)CC(=O)Nc1cccc(C(C)(C)C)c1 | CN(C)CC([NH])=O + CC(C)(C)c1c[c]ccc1 | 114.9

**Deprotonation enthalpy**

substituent: molecule | product | deprotonation enthalpy (kcal/mol)
nitro: CN(C[N+](=O)[O-])C(=O)CC1CC1 | CN([CH-][N+](=O)[O-])C(=O)CC1CC1 | 344.3
formyl: CN(CC=O)C(=O)CC1CC1 | CN([CH-]C=O)C(=O)CC1CC1 | 346.9
acetyl: CC(=O)CN(C)C(=O)CC1CC1 | CC(=O)[CH-]N(C)C(=O)CC1CC1 | 350.5
carboxy: CN(CC(=O)O)C(=O)CC1CC1 | CN([CH-]C(=O)O)C(=O)CC1CC1 | 354.4
cyano: CN(CC#N)C(=O)CC1CC1 | CN([CH-]C#N)C(=O)CC1CC1 | 355.9
methoxycarbonyl: COC(=O)CN(C)C(=O)CC1CC1 | COC(=O)[CH-]N(C)C(=O)CC1CC1 | 356.0
methylsulfonyl: CN(CS(C)(=O)=O)C(=O)CC1CC1 | CN([CH-]S(C)(=O)=O)C(=O)CC1CC1 | 356.4
carbamoyl: CN(CC(N)=O)C(=O)CC1CC1 | CN([CH-]C(N)=O)C(=O)CC1CC1 | 361.2

**Proton affinity**

substituent: molecule | product | proton affinity (kcal/mol)
trifluoromethyl: CC(C)c1ccc(C(F)(F)F)nc1 | CC(C)c1ccc(C(F)(F)F)[nH+]c1 | 216.7
methylsulfonyl: CC(C)c1ccc(S(C)(=O)=O)nc1 | CC(C)c1ccc(S(C)(=O)=O)[nH+]c1 | 219.9
H: CC(C)c1cccnc1 | CC(C)c1ccc[nH+]c1 | 227.1
methylthio: CSc1ccc(C(C)C)cn1 | CSc1ccc(C(C)C)c[nH+]1 | 227.9
isopropyl: CC(C)c1ccc(C(C)C)nc1 | CC(C)c1ccc(C(C)C)[nH+]c1 | 232.2
tert-butyl: CC(C)c1ccc(C(C)(C)C)nc1 | CC(C)c1ccc(C(C)(C)C)[nH+]c1 | 233.4
benzyl: CC(C)c1ccc(Cc2ccccc2)nc1 | CC(C)c1ccc(Cc2ccccc2)[nH+]c1 | 235.8
aminomethyl: CC(C)c1ccc(CN)nc1 | CC(C)c1ccc(CN)[nH+]c1 | 237.9